Bond strengths of CC(S)CCS(C)(=O)=O, computed (isolated molecules, 298.15 K, from a machine-learned potential, ±0.5 kcal/mol)

bond	radicals formed	bond dissociation enthalpy (kcal/mol)
C-S	CC(S)CC[S](=O)=O + [CH3] (methyl radical)	71.7
C-S	[CH2]CC(C)S + C[S](=O)=O	72.8
C-S	C[CH]CCS(C)(=O)=O + [SH] (sulfanyl radical)	74.9
C-C	C[CH]S + [CH2]CS(C)(=O)=O	83.2
C-C	[CH3] (methyl radical) + CS(=O)(=O)CC[CH]S	84.4
S-H	CC([S])CCS(C)(=O)=O + [H] (hydrogen atom)	87.6
C-C	[CH2]C(C)S + [CH2]S(C)(=O)=O	92.3
C-H	C[C](S)CCS(C)(=O)=O + [H] (hydrogen atom)	93.3
C-H	CC(S)[CH]CS(C)(=O)=O + [H] (hydrogen atom)	97.1
C-H	CC(S)C[CH]S(C)(=O)=O + [H] (hydrogen atom)	100.1
C-H	[CH2]C(S)CCS(C)(=O)=O + [H] (hydrogen atom)	101.5
C-H	[CH2]S(=O)(=O)CCC(C)S + [H] (hydrogen atom)	104.7